Computed bond strengths (isolated molecules, 298.15 K, ±2 kJ/mol):

[SiH3]C1C=CCCC1

bond  radicals formed                          bond dissociation enthalpy (kJ/mol)
C-H   [SiH3]C1C=[C]CCC1 + hydrogen atom, [H]   457
C-H   [SiH3]C1[C]=CCCC1 + hydrogen atom, [H]   454
C-H   [SiH3]C1C=CC[CH]C1 + hydrogen atom, [H]  411
C-H   [SiH3]C1[CH]CCC=C1 + hydrogen atom, [H]  402
Si-H  [SiH2]C1C=CCCC1 + hydrogen atom, [H]     385
C-H   [SiH3]C1C=C[CH]CC1 + hydrogen atom, [H]  351
C-H   [SiH3][C]1C=CCCC1 + hydrogen atom, [H]   339
C-Si  [SiH3] + [CH]1C=CCCC1                    286

[SiH3]C1CC=CCC1

bond  radicals formed                          bond dissociation enthalpy (kJ/mol)
C-H   [SiH3]C1CC=[C]CC1 + hydrogen atom, [H]   457
C-H   [SiH3]C1C[C]=CCC1 + hydrogen atom, [H]   457
C-H   [SiH3]C1[CH]CC=CC1 + hydrogen atom, [H]  407
C-H   [SiH3][C]1CC=CCC1 + hydrogen atom, [H]   395
Si-H  [SiH2]C1CC=CCC1 + hydrogen atom, [H]     387
C-H   [SiH3]C1C[CH]C=CC1 + hydrogen atom, [H]  352
C-Si  [SiH3] + [CH]1CC=CCC1                    347
C-H   [SiH3]C1[CH]C=CCC1 + hydrogen atom, [H]  345

C#CN1C=CNC=C1

bond  radicals formed                       bond dissociation enthalpy (kJ/mol)
C-H   [C]#CN1C=CNC=C1 + hydrogen atom, [H]  442
C-H   C#CN1[C]=CNC=C1 + hydrogen atom, [H]  435
C-H   C#CN1C=[C]NC=C1 + hydrogen atom, [H]  426
C-N   [C]#C + C1=CNC=C[N]1                  334
N-H   C#CN1C=C[N]C=C1 + hydrogen atom, [H]  269

C1=CN(C2CC2)C=CN1

bond  radicals formed                           bond dissociation enthalpy (kJ/mol)
C-H   [CH]1CC1N1C=CNC=C1 + hydrogen atom, [H]   458
C-H   [C]1=CN(C2CC2)C=CN1 + hydrogen atom, [H]  418
C-H   [C]1=CNC=CN1C1CC1 + hydrogen atom, [H]    415
C-H   C1=CN([C]2CC2)C=CN1 + hydrogen atom, [H]  405
N-H   C1=CN(C2CC2)C=C[N]1 + hydrogen atom, [H]  261
C-N   C1=CNC=C[N]1 + [CH]1CC1                   242

C1=CN(C2CO2)C=CN1

bond  radicals formed                           bond dissociation enthalpy (kJ/mol)
C-H   [CH]1OC1N1C=CNC=C1 + hydrogen atom, [H]   423
C-H   [C]1=CN(C2CO2)C=CN1 + hydrogen atom, [H]  417
C-H   [C]1=CNC=CN1C1CO1 + hydrogen atom, [H]    409
C-H   C1=CN([C]2CO2)C=CN1 + hydrogen atom, [H]  406
N-H   C1=CN(C2CO2)C=C[N]1 + hydrogen atom, [H]  267
C-N   C1=CNC=C[N]1 + [CH]1CO1                   232

C1=CN(Oc2ccccc2)C=CN1

bond  radicals formed                               bond dissociation enthalpy (kJ/mol)
C-H   [c]1ccc(ON2C=CNC=C2)cc1 + hydrogen atom, [H]  475
C-H   [c]1ccccc1ON1C=CNC=C1 + hydrogen atom, [H]    473
C-H   [c]1cccc(ON2C=CNC=C2)c1 + hydrogen atom, [H]  469
C-H   [C]1=CN(Oc2ccccc2)C=CN1 + hydrogen atom, [H]  454
C-H   [C]1=CNC=CN1Oc1ccccc1 + hydrogen atom, [H]    441
N-H   C1=CN(Oc2ccccc2)C=C[N]1 + hydrogen atom, [H]  296
C-O   [O]N1C=CNC=C1 + phenyl radical, [c]1ccccc1    268
N-O   C1=CNC=C[N]1 + phenoxy radical, [O]c1ccccc1   16

C1=CN(c2ccco2)C=CN1

bond  radicals formed                             bond dissociation enthalpy (kJ/mol)
C-H   [c]1coc(N2C=CNC=C2)c1 + hydrogen atom, [H]  500
C-H   [c]1ccc(N2C=CNC=C2)o1 + hydrogen atom, [H]  488
C-H   [c]1ccoc1N1C=CNC=C1 + hydrogen atom, [H]    478
C-H   [C]1=CN(c2ccco2)C=CN1 + hydrogen atom, [H]  417
C-H   [C]1=CNC=CN1c1ccco1 + hydrogen atom, [H]    414
C-N   C1=CNC=C[N]1 + [c]1ccco1                    298
N-H   C1=CN(c2ccco2)C=C[N]1 + hydrogen atom, [H]  261

C1=CN(c2cccs2)C=CN1

bond  radicals formed                             bond dissociation enthalpy (kJ/mol)
C-H   [c]1ccsc1N1C=CNC=C1 + hydrogen atom, [H]    485
C-H   [c]1ccc(N2C=CNC=C2)s1 + hydrogen atom, [H]  483
C-H   [c]1csc(N2C=CNC=C2)c1 + hydrogen atom, [H]  480
C-H   [C]1=CN(c2cccs2)C=CN1 + hydrogen atom, [H]  419
C-H   [C]1=CNC=CN1c1cccs1 + hydrogen atom, [H]    408
C-N   C1=CNC=C[N]1 + [c]1cccs1                    277
N-H   C1=CN(c2cccs2)C=C[N]1 + hydrogen atom, [H]  261